Conformers, computed (isolated molecules, atoms numbered as in the SMILES, hydrogens last, machine-learned potential, ±0.4 kJ/mol)

**C=C/C=C(/CC(=O)O)C(=O)CCl**

conformer,shape,ΔE (kJ/mol)
1,C1-C2-C3-C4 180°; C3-C4-C5-C6 -111°; C4-C5-C6-O7 -72°; C5-C6-O8-H19 -178°; C3-C4-C9-O10 31°,0.00
2,C1-C2-C3-C4 178°; C3-C4-C5-C6 123°; C4-C5-C6-O7 5°; C5-C6-O8-H19 -179°; C3-C4-C9-O10 133°,1.70
3,C1-C2-C3-C4 -178°; C3-C4-C5-C6 130°; C4-C5-C6-O7 13°; C5-C6-O8-H19 -178°; C3-C4-C9-O10 124°,6.08
4,C1-C2-C3-C4 176°; C3-C4-C5-C6 -91°; C4-C5-C6-O7 112°; C5-C6-O8-H19 3°; C3-C4-C9-O10 159°; hydrogen bond O8-H···O10 1.83 Å,8.84

**C=C[C@@H](OC(=O)CC(C)(C)C)C1CCC1**

conformer,shape,ΔE (kJ/mol)
1,C1-C2-C3-O4 116°; C2-C3-O4-C5 -86°; C3-O4-C5-O6 -4°; O4-C5-C7-C8 -102°; C5-C7-C8-C9 -67°,0.00
2,C1-C2-C3-O4 -4°; C2-C3-O4-C5 -135°; C3-O4-C5-O6 -1°; O4-C5-C7-C8 -100°; C5-C7-C8-C9 59°,2.02
3,C1-C2-C3-O4 -2°; C2-C3-O4-C5 -137°; C3-O4-C5-O6 -4°; O4-C5-C7-C8 94°; C5-C7-C8-C9 59°,2.08
4,C1-C2-C3-O4 126°; C2-C3-O4-C5 -135°; C3-O4-C5-O6 -3°; O4-C5-C7-C8 111°; C5-C7-C8-C9 67°,2.20
5,C1-C2-C3-O4 124°; C2-C3-O4-C5 -137°; C3-O4-C5-O6 -4°; O4-C5-C7-C8 94°; C5-C7-C8-C9 59°,2.97

**CP(C)CNCCc1ccnnn1**

conformer,shape,ΔE (kJ/mol)
1,C1-P2-C4-N5 77°; P2-C4-N5-C6 176°; C4-N5-C6-C7 81°; N5-C6-C7-C8 63°; C6-C7-C8-C9 -91°,0.00
2,C1-P2-C4-N5 -52°; P2-C4-N5-C6 -179°; C4-N5-C6-C7 -174°; N5-C6-C7-C8 -64°; C6-C7-C8-C9 174°; hydrogen bond N5-H···N13 2.28 Å,0.66
3,C1-P2-C4-N5 -176°; P2-C4-N5-C6 -176°; C4-N5-C6-C7 179°; N5-C6-C7-C8 72°; C6-C7-C8-C9 -19°,1.98
4,C1-P2-C4-N5 -54°; P2-C4-N5-C6 179°; C4-N5-C6-C7 -179°; N5-C6-C7-C8 -61°; C6-C7-C8-C9 110°,2.26
5,C1-P2-C4-N5 74°; P2-C4-N5-C6 176°; C4-N5-C6-C7 -63°; N5-C6-C7-C8 -62°; C6-C7-C8-C9 89°,3.97

**C[P@@](CS(N)(=O)=O)c1nccc2ccccc12**

conformer,shape,ΔE (kJ/mol)
1,C1-P2-C3-S4 -90°; P2-C3-S4-N5 -63°; C3-S4-N5-H23 -71°; C1-P2-C8-N9 -101°,0.00
2,C1-P2-C3-S4 77°; P2-C3-S4-N5 -54°; C3-S4-N5-H23 85°; C1-P2-C8-N9 -16°; hydrogen bond N5-H···N9 2.16 Å,0.49
3,C1-P2-C3-S4 -175°; P2-C3-S4-N5 69°; C3-S4-N5-H23 -105°; C1-P2-C8-N9 -52°,1.06
4,C1-P2-C3-S4 -88°; P2-C3-S4-N5 -66°; C3-S4-N5-H23 103°; C1-P2-C8-N9 -52°,1.57
5,C1-P2-C3-S4 -88°; P2-C3-S4-N5 174°; C3-S4-N5-H23 119°; C1-P2-C8-N9 -99°,3.99